**Computed conformers (isolated molecules, atoms numbered as in the SMILES, hydrogens last, ±0.004 eV)**

CP(C)/C=C/C(=O)COC(F)(F)F

conformer: shape, ΔE (eV)
- 1: C1-P2-C4-C5 -127°; C4-C5-C6-O7 4°; C5-C6-C8-O9 17°; C6-C8-O9-C10 90°; C8-O9-C10-F11 65°, 0.000
- 2: C1-P2-C4-C5 133°; C4-C5-C6-O7 3°; C5-C6-C8-O9 18°; C6-C8-O9-C10 89°; C8-O9-C10-F11 66°, 0.073
- 3: C1-P2-C4-C5 -171°; C4-C5-C6-O7 -2°; C5-C6-C8-O9 -7°; C6-C8-O9-C10 180°; C8-O9-C10-F11 -61°, 0.087
- 4: C1-P2-C4-C5 129°; C4-C5-C6-O7 163°; C5-C6-C8-O9 -40°; C6-C8-O9-C10 -80°; C8-O9-C10-F11 175°, 0.100
- 5: C1-P2-C4-C5 124°; C4-C5-C6-O7 -2°; C5-C6-C8-O9 180°; C6-C8-O9-C10 173°; C8-O9-C10-F11 -62°, 0.113

O=C[C@@H]1CO[C@@H](C(F)(F)F)C1

- 1: O1-C2-C3-C4 115°; O5-C6-C7-F8 -61°, 0.000
- 2: O1-C2-C3-C4 -18°; O5-C6-C7-F8 -180°, 0.063
- 3: O1-C2-C3-C4 -134°; O5-C6-C7-F8 -60°, 0.073
- 4: O1-C2-C3-C4 -2°; O5-C6-C7-F8 -57°, 0.084

O=C[C@@H]1CO[C@H](C(F)(F)F)C1

- 1: O1-C2-C3-C4 -27°; O5-C6-C7-F8 55°, 0.000
- 2: O1-C2-C3-C4 -3°; O5-C6-C7-F8 -60°, 0.010
- 3: O1-C2-C3-C4 -139°; O5-C6-C7-F8 57°, 0.019

CO/C(CC(N)=O)=N\Cc1ccco1

- 1: C1-O2-C3-C4 4°; O2-C3-C4-C5 84°; C3-C4-C5-N6 56°; C4-C5-N6-H20 -174°; C3-N8-C9-C10 -82°, 0.000
- 2: C1-O2-C3-C4 1°; O2-C3-C4-C5 86°; C3-C4-C5-N6 58°; C4-C5-N6-H20 -175°; C3-N8-C9-C10 -176°, 0.008
- 3: C1-O2-C3-C4 0°; O2-C3-C4-C5 88°; C3-C4-C5-N6 57°; C4-C5-N6-H20 -10°; C3-N8-C9-C10 -166°, 0.016
- 4: C1-O2-C3-C4 -2°; O2-C3-C4-C5 90°; C3-C4-C5-N6 63°; C4-C5-N6-H20 -12°; C3-N8-C9-C10 -85°, 0.029
- 5: C1-O2-C3-C4 -1°; O2-C3-C4-C5 88°; C3-C4-C5-N6 63°; C4-C5-N6-H20 -13°; C3-N8-C9-C10 84°, 0.046

CC(C)(COC(F)(F)F)NC(=O)c1sc(F)nc1Cl

- 1: C1-C2-C4-O5 59°; C2-C4-O5-C6 178°; C4-O5-C6-F7 -60°; C1-C2-N10-C11 -177°; C2-N10-C11-O12 -5°, 0.000
- 2: C1-C2-C4-O5 63°; C2-C4-O5-C6 170°; C4-O5-C6-F7 178°; C1-C2-N10-C11 64°; C2-N10-C11-O12 7°, 0.020
- 3: C1-C2-C4-O5 60°; C2-C4-O5-C6 172°; C4-O5-C6-F7 178°; C1-C2-N10-C11 -179°; C2-N10-C11-O12 -3°, 0.035
- 4: C1-C2-C4-O5 -79°; C2-C4-O5-C6 89°; C4-O5-C6-F7 25°; C1-C2-N10-C11 -62°; C2-N10-C11-O12 -7°, 0.169

O=C(OCO)OC[N+](=O)[O-]

- 1: O1-C2-O3-C4 -2°; C2-O3-C4-O5 68°; O3-C4-O5-H13 -76°; O1-C2-O6-C7 5°; C2-O6-C7-N8 78°; hydrogen bond O5-H···O1 2.26 Å, 0.000
- 2: O1-C2-O3-C4 0°; C2-O3-C4-O5 67°; O3-C4-O5-H13 -74°; O1-C2-O6-C7 -6°; C2-O6-C7-N8 -78°; hydrogen bond O5-H···O1 2.26 Å, 0.013
- 3: O1-C2-O3-C4 3°; C2-O3-C4-O5 -68°; O3-C4-O5-H13 75°; O1-C2-O6-C7 -174°; C2-O6-C7-N8 73°; hydrogen bond O5-H···O1 2.24 Å, 0.114
- 4: O1-C2-O3-C4 -2°; C2-O3-C4-O5 -179°; O3-C4-O5-H13 71°; O1-C2-O6-C7 7°; C2-O6-C7-N8 79°, 0.138